# Computed tautomers (gas phase, 298.15 K, ±0.4 kcal/mol)

tautomer A        tautomer B        ΔH (A to B) (kcal/mol)  ΔG (A to B) (kcal/mol)  B at equilibrium (%)
C=CC=CC(O)=C(C)C  C=CC=CC(=O)C(C)C  -8.9                    -8.2                    >99
CC(O)=NC(=O)CC=O  CC(=O)NC(=O)CC=O  -8.5                    -8.7                    >99
CC(=O)N=C(O)C=CO  CC(=O)NC(=O)CC=O  -2.3                    -4.0                    >99
CC(=O)N=C(O)CC=O  CC(=O)NC(=O)CC=O  -8.8                    -9.1                    >99
C=C(O)NC(O)=CC=O  CC(=O)NC(=O)CC=O  -23.5                   -25.2                   >99
N=C(O)C=S         NC(=O)C=S         -10.1                   -11.0                   >99
CC(=O)C1=CSCC1=S  CC(=O)c1cscc1S    -11.8                   -11.6                   >99
C=C(O)C1=CSCC1=S  CC(=O)c1cscc1S    -21.7                   -22.0                   >99
C=C(O)c1cscc1S    CC(=O)c1cscc1S    -13.7                   -13.8                   >99
OC(F)=C1CC1       O=C(F)C1CC1       -37.4                   -37.1                   >99
CC(=O)C=NCC(=N)O  CC(=O)CN=CC(N)=O  -11.6                   -11.8                   >99
C=C(O)CN=CC(N)=O  CC(=O)CN=CC(N)=O  -10.9                   -11.4                   >99
CC(=O)CN=CC(=N)O  CC(=O)CN=CC(N)=O  -11.2                   -11.7                   >99
C=C(O)C=NC=C(N)O  CC(=O)CN=CC(N)=O  -20.8                   -22.1                   >99